Isomers (calculated, gas phase, 298.15 K):

C9H9NO4 (±0.2 kcal/mol):

isomer	enthalpy above the lowest of these (kcal/mol)
O=[N+]([O-])c1ccc(/C=C(\O)CO)cc1	0.0
O=[N+]([O-])c1ccc(/C=C(/O)CO)cc1	2.6

C7H7F3N2O (±0.6 kcal/mol):

isomer	enthalpy above the lowest of these (kcal/mol)
N#C[C@H]1CCN(C(F)(F)F)C(=O)C1	0.0
NCc1cccnc1OC(F)(F)F	3.4
COc1nccnc1CC(F)(F)F	7.7
CC(=O)Cc1cc(C(F)(F)F)[nH]n1	12.6
NCOc1ncc(F)cc1C(F)F	16.1
COCc1nccc(C(F)(F)F)n1	20.3

C8H8ClNO2S (±0.6 kcal/mol):

isomer	enthalpy above the lowest of these (kcal/mol)
CCSc1nc(Cl)ccc1C(=O)O	0.0
COC(=O)CSc1cncc(Cl)c1	19.3
C=Cc1cncc(S(C)(=O)=O)c1Cl	42.4
O=C(CCCl)O/N=C/c1cccs1	48.8
O=C(Cc1cccs1)O/N=C/CCl	55.2
O=[N+]([O-])c1ccc([C@H](Cl)CS)cc1	72.3
O=[N+]([O-])c1ccc(CSCCl)cc1	75.0